Conformers (computed, gas phase, atoms numbered as in the SMILES, hydrogens last, from a machine-learned potential, ±0.004 eV)

CS[C@@H]1CC[C@H](P(C)C)C1:

conformer: shape | relative energy (eV)
1: C1-S2-C3-C4 -179°; C5-C6-P7-C8 71° | 0.000
2: C1-S2-C3-C4 -65°; C5-C6-P7-C8 71° | 0.005
3: C1-S2-C3-C4 56°; C5-C6-P7-C8 173° | 0.023
4: C1-S2-C3-C4 64°; C5-C6-P7-C8 173° | 0.029
5: C1-S2-C3-C4 -179°; C5-C6-P7-C8 54° | 0.039

CS[C@@H]1CC[C@@H]([Si](C)(C)C)C1:

1: C1-S2-C3-C4 -177°; C5-C6-Si7-C8 -60° | 0.000
2: C1-S2-C3-C4 -72°; C5-C6-Si7-C8 -62° | 0.002
3: C1-S2-C3-C4 -66°; C5-C6-Si7-C8 -56° | 0.004
4: C1-S2-C3-C4 -65°; C5-C6-Si7-C8 -58° | 0.006
5: C1-S2-C3-C4 -179°; C5-C6-Si7-C8 -56° | 0.011

CS[C@@H]1CC[C@@H](c2ccc(C#N)cc2)C1:

1: C1-S2-C3-C4 -171°; C5-C6-C7-C8 -177° | 0.000
2: C1-S2-C3-C4 -68°; C5-C6-C7-C8 66° | 0.005
3: C1-S2-C3-C4 -64°; C5-C6-C7-C8 -113° | 0.005
4: C1-S2-C3-C4 -63°; C5-C6-C7-C8 60° | 0.007
5: C1-S2-C3-C4 -178°; C5-C6-C7-C8 66° | 0.011

CS[C@@H]1CC[C@H](c2ccc(C#N)cc2)C1:

1: C1-S2-C3-C4 -178°; C5-C6-C7-C8 121° | 0.000
2: C1-S2-C3-C4 -175°; C5-C6-C7-C8 122° | 0.001
3: C1-S2-C3-C4 -67°; C5-C6-C7-C8 -54° | 0.012
4: C1-S2-C3-C4 -176°; C5-C6-C7-C8 68° | 0.028
5: C1-S2-C3-C4 -64°; C5-C6-C7-C8 50° | 0.041

CS[C@@H]1CC[C@@H](c2ccc(C)cc2)C1:

1: C1-S2-C3-C4 -178°; C5-C6-C7-C8 -128° | 0.000
2: C1-S2-C3-C4 -69°; C5-C6-C7-C8 66° | 0.001
3: C1-S2-C3-C4 -70°; C5-C6-C7-C8 -130° | 0.002
4: C1-S2-C3-C4 -179°; C5-C6-C7-C8 67° | 0.007
5: C1-S2-C3-C4 -179°; C5-C6-C7-C8 66° | 0.007

CS[C@@H]1CC[C@@H](c2ccc(F)cc2)C1:

1: C1-S2-C3-C4 -178°; C5-C6-C7-C8 -127° | 0.000
2: C1-S2-C3-C4 -72°; C5-C6-C7-C8 51° | 0.003
3: C1-S2-C3-C4 -67°; C5-C6-C7-C8 65° | 0.003
4: C1-S2-C3-C4 -178°; C5-C6-C7-C8 65° | 0.010
5: C1-S2-C3-C4 67°; C5-C6-C7-C8 57° | 0.022